## Conformers (computed, isolated molecules, atoms numbered as in the SMILES, hydrogens last, ±0.1 kcal/mol)

### CC(=O)[C@@H](C)CCC1CC1

conformer	shape	energy above the lowest (kcal/mol)
1	C1-C2-C4-C5 92°; C2-C4-C6-C7 65°; C4-C6-C7-C8 -178°; C6-C7-C8-C9 82°	0.00
2	C1-C2-C4-C5 90°; C2-C4-C6-C7 66°; C4-C6-C7-C8 180°; C6-C7-C8-C9 -154°	0.17
3	C1-C2-C4-C5 88°; C2-C4-C6-C7 79°; C4-C6-C7-C8 -60°; C6-C7-C8-C9 94°	0.23
4	C1-C2-C4-C5 91°; C2-C4-C6-C7 62°; C4-C6-C7-C8 62°; C6-C7-C8-C9 79°	0.53
5	C1-C2-C4-C5 -70°; C2-C4-C6-C7 60°; C4-C6-C7-C8 67°; C6-C7-C8-C9 -160°	0.69

### CC(=O)O[C@@H](O)CC(=O)Cc1ccc(N)cc1

conformer	shape	energy above the lowest (kcal/mol)
1	C1-C2-O4-C5 176°; C2-O4-C5-O6 66°; O4-C5-O6-H22 -70°; O4-C5-C7-C8 66°; C5-C7-C8-O9 48°; hydrogen bond O6-H···O3 2.13 Å	0.00
2	C1-C2-O4-C5 -178°; C2-O4-C5-O6 60°; O4-C5-O6-H22 -67°; O4-C5-C7-C8 -48°; C5-C7-C8-O9 129°; hydrogen bond O6-H···O3 2.06 Å	0.97
3	C1-C2-O4-C5 177°; C2-O4-C5-O6 66°; O4-C5-O6-H22 -72°; O4-C5-C7-C8 175°; C5-C7-C8-O9 -73°; hydrogen bond O6-H···O3 2.14 Å	1.08
4	C1-C2-O4-C5 177°; C2-O4-C5-O6 67°; O4-C5-O6-H22 -71°; O4-C5-C7-C8 61°; C5-C7-C8-O9 58°; hydrogen bond O6-H···O3 2.15 Å	1.22
5	C1-C2-O4-C5 177°; C2-O4-C5-O6 65°; O4-C5-O6-H22 -69°; O4-C5-C7-C8 -50°; C5-C7-C8-O9 113°; hydrogen bond O6-H···O3 2.10 Å	1.96

### COC(=O)c1n[nH]c(Oc2c(S)cc(SC)cc2C(=O)O)n1

conformer	shape	energy above the lowest (kcal/mol)
1	C1-O2-C3-O4 0°; O2-C3-C5-N6 3°; N7-C8-O9-C10 92°; C8-O9-C10-C11 84°; C10-C11-S12-H27 -30°; hydrogen bond N7-H···O20 1.96 Å	0.00
2	C1-O2-C3-O4 0°; O2-C3-C5-N6 1°; N7-C8-O9-C10 93°; C8-O9-C10-C11 84°; C10-C11-S12-H27 -31°; hydrogen bond N7-H···O20 1.96 Å	0.22
3	C1-O2-C3-O4 0°; O2-C3-C5-N6 -180°; N7-C8-O9-C10 -89°; C8-O9-C10-C11 -83°; C10-C11-S12-H27 28°; hydrogen bond N7-H···O20 1.95 Å	0.26
4	C1-O2-C3-O4 0°; O2-C3-C5-N6 -178°; N7-C8-O9-C10 102°; C8-O9-C10-C11 86°; C10-C11-S12-H27 -36°; hydrogen bond N7-H···O20 2.00 Å	0.31
5	C1-O2-C3-O4 0°; O2-C3-C5-N6 179°; N7-C8-O9-C10 -102°; C8-O9-C10-C11 -86°; C10-C11-S12-H27 36°; hydrogen bond N7-H···O20 2.00 Å	0.44

### COC/C=C\Cc1ccc(Cl)cc1

conformer	shape	energy above the lowest (kcal/mol)
1	C1-O2-C3-C4 177°; O2-C3-C4-C5 104°; C4-C5-C6-C7 -104°; C5-C6-C7-C8 -124°	0.00
2	C1-O2-C3-C4 -65°; O2-C3-C4-C5 -68°; C4-C5-C6-C7 114°; C5-C6-C7-C8 -84°	0.31
3	C1-O2-C3-C4 70°; O2-C3-C4-C5 -129°; C4-C5-C6-C7 124°; C5-C6-C7-C8 -77°	0.43

### C#CCC(=O)c1cccc(C#N)c1

conformer	shape	energy above the lowest (kcal/mol)
1	C2-C3-C4-O5 117°; C3-C4-C6-C7 176°	0.00
2	C2-C3-C4-O5 116°; C3-C4-C6-C7 -4°	0.29
3	C2-C3-C4-O5 0°; C3-C4-C6-C7 180°	1.15
4	C2-C3-C4-O5 0°; C3-C4-C6-C7 0°	1.47

### O=C(O)N(C(F)F)C(F)(F)F

conformer	shape	energy above the lowest (kcal/mol)
1	O1-C2-O3-H12 0°; O1-C2-N4-C5 178°; C2-N4-C5-F6 122°; C2-N4-C8-F9 60°	0.00
2	O1-C2-O3-H12 2°; O1-C2-N4-C5 -165°; C2-N4-C5-F6 -67°; C2-N4-C8-F9 56°	1.29
3	O1-C2-O3-H12 -168°; O1-C2-N4-C5 1°; C2-N4-C5-F6 130°; C2-N4-C8-F9 58°	3.63
4	O1-C2-O3-H12 -171°; O1-C2-N4-C5 -148°; C2-N4-C5-F6 -67°; C2-N4-C8-F9 173°	4.41